Geometry (calculated, gas phase, Å, at the energy minimum)

CN(/C=C/c1ccco1)CCC#N, C10H12N2O

25
CN(/C=C/c1ccco1)CCC#N
C -0.9683 1.1650 -2.0132
N -0.2435 -0.0245 -1.6295
C -0.2954 -0.4038 -0.3029
C -1.0671 0.1438 0.6563
C -1.1223 -0.3739 2.0019
C -1.8375 0.0058 3.0986
C -1.4653 -0.8848 4.1556
C -0.5555 -1.7352 3.6262
O -0.3316 -1.4414 2.3135
C 1.0111 -0.2586 -2.3065
C 2.1154 0.7241 -1.8784
C 3.3698 0.4385 -2.5689
N 4.3413 0.1785 -3.1393
H -0.8723 1.3072 -3.0872
H -0.6095 2.0661 -1.5005
H -2.0235 1.0398 -1.7760
H 0.3347 -1.2499 -0.0582
H -1.7003 0.9958 0.4555
H -2.5411 0.8180 3.1416
H -1.8267 -0.8903 5.1681
H 0.0020 -2.5631 4.0222
H 1.3364 -1.2764 -2.0939
H 0.8517 -0.1819 -3.3812
H 1.8214 1.7495 -2.1014
H 2.2760 0.6516 -0.8025

Rotational constants (GHz): 1.669, 0.319, 0.281

CN(/C=C\c1ccco1)C[S@@](C)=O, C9H13NO2S

26
CN(/C=C\c1ccco1)C[S@@](C)=O
C -1.7938 -2.6893 -0.0997
N -0.6726 -1.7822 -0.3178
C 0.4974 -2.0719 0.3443
C 1.5845 -1.3151 0.6054
C 1.8438 0.0755 0.2449
C 2.0358 1.2004 0.9862
C 2.3268 2.2606 0.0702
C 2.2906 1.7058 -1.1657
O 2.0059 0.3786 -1.0869
C -1.0128 -0.4287 -0.6266
S -1.5186 0.5273 0.8599
C -1.5350 2.1087 0.0076
O -2.9339 0.1481 1.1138
H -1.4245 -3.7119 -0.0964
H -2.3186 -2.4851 0.8343
H -2.5008 -2.5793 -0.9188
H 0.5289 -3.0960 0.6926
H 2.3699 -1.8162 1.1541
H 1.9638 1.2593 2.0577
H 2.5347 3.2906 0.2997
H 2.4465 2.0955 -2.1545
H -1.8966 -0.4082 -1.2660
H -0.1867 0.0852 -1.1110
H -2.1598 2.0312 -0.8815
H -0.5123 2.3870 -0.2446
H -1.9626 2.8301 0.6991

Rotational constants (GHz): 1.033, 0.598, 0.444

CN(/C=C/c1ccco1)C[Si](C)(C)C, C11H19NOSi

33
CN(/C=C/c1ccco1)C[Si](C)(C)C
C -2.1010 2.0180 0.1878
N -1.1568 0.9254 0.1132
C -0.5650 0.5100 1.2750
C 0.0653 -0.6644 1.4975
C 0.7067 -0.9725 2.7510
C 1.4014 -2.0659 3.1796
C 1.7947 -1.7970 4.5297
C 1.3142 -0.5667 4.8232
O 0.6477 -0.0457 3.7522
C -1.3719 -0.0286 -0.9723
Si -0.0385 0.1024 -2.3073
C -0.4816 -1.0728 -3.6915
C -0.0388 1.8640 -2.9287
C 1.6373 -0.3163 -1.6054
H -2.1304 2.5451 -0.7652
H -1.7845 2.7207 0.9553
H -3.1141 1.6709 0.4229
H -0.5967 1.2419 2.0721
H 0.1483 -1.4212 0.7323
H 1.6035 -2.9501 2.6011
H 2.3575 -2.4330 5.1895
H 1.3544 0.0556 5.6970
H -2.3414 0.1923 -1.4295
H -1.4601 -1.0428 -0.5675
H 0.2496 -1.0143 -4.4992
H -0.5051 -2.1063 -3.3427
H -1.4601 -0.8397 -4.1141
H -1.0006 2.1343 -3.3679
H 0.7265 2.0073 -3.6930
H 0.1704 2.5592 -2.1143
H 1.8473 0.2777 -0.7155
H 2.4194 -0.1191 -2.3409
H 1.7027 -1.3684 -1.3245

Rotational constants (GHz): 1.156, 0.279, 0.246

CN(/C=C\c1cccs1)CCC(=O)O, C10H13NO2S

27
CN(/C=C\c1cccs1)CCC(=O)O
C 0.4017 -1.9173 -0.8132
N -0.3410 -1.1247 0.1608
C 0.3550 -0.8587 1.3508
C 1.4260 -0.0527 1.4652
C 2.0071 0.7860 0.4328
C 1.5496 1.1238 -0.8219
C 2.3948 2.0478 -1.4881
C 3.4866 2.3988 -0.7441
S 3.4864 1.6107 0.7720
C -1.6875 -1.6230 0.3819
C -2.5893 -0.5042 0.8673
C -2.7833 0.5298 -0.2099
O -2.7731 0.3135 -1.3934
O -3.0126 1.7539 0.3032
H 0.4815 -2.9673 -0.5066
H 1.4033 -1.5137 -0.9292
H -0.1078 -1.8681 -1.7744
H -0.0196 -1.3483 2.2481
H 1.8888 -0.0035 2.4422
H 0.6289 0.7365 -1.2290
H 2.2024 2.4339 -2.4772
H 4.2863 3.0689 -1.0090
H -2.0674 -1.9977 -0.5665
H -1.6975 -2.4511 1.1048
H -3.5767 -0.8915 1.1274
H -2.1855 -0.0223 1.7560
H -3.1574 2.3405 -0.4502

Rotational constants (GHz): 1.021, 0.340, 0.306

CN(/C=C\c1cccs1)CCO, C9H13NOS

25
CN(/C=C\c1cccs1)CCO
C 1.3039 0.5932 0.8709
N -0.1547 0.6780 0.8988
C -0.8008 -0.4860 1.3444
C -0.7593 -1.6990 0.7618
C -0.1533 -2.0687 -0.5047
C 0.3121 -1.2999 -1.5485
C 0.7505 -2.0702 -2.6561
C 0.6233 -3.4146 -2.4459
S -0.0351 -3.7450 -0.9041
C -0.6239 1.9043 1.5374
C -0.5485 3.0637 0.5618
O -1.2906 2.7824 -0.6062
H 1.7160 0.6099 1.8863
H 1.6178 -0.3222 0.3810
H 1.7128 1.4358 0.3161
H -1.4065 -0.3765 2.2382
H -1.2836 -2.4878 1.2847
H 0.3181 -0.2219 -1.5247
H 1.1412 -1.6462 -3.5680
H 0.8835 -4.2199 -3.1112
H -0.0478 2.1316 2.4446
H -1.6671 1.7614 1.8159
H 0.4935 3.2892 0.3135
H -0.9800 3.9542 1.0163
H -1.1215 1.8541 -0.8023

Rotational constants (GHz): 1.772, 0.405, 0.366

CN(/C=C/c1cccs1)CO, C8H11NOS

22
CN(/C=C/c1cccs1)CO
C -1.7947 1.9971 0.5349
N -1.9545 0.6529 0.0226
C -0.8269 -0.1462 -0.0303
C 0.3875 0.1490 0.4699
C 1.5192 -0.7587 0.4600
C 2.7890 -0.4835 0.9027
C 3.6909 -1.5708 0.7430
C 3.0965 -2.6623 0.1832
S 1.4359 -2.3750 -0.1477
C -2.8840 0.5004 -1.0584
O -2.5196 1.1823 -2.2461
H -1.4383 1.9559 1.5629
H -2.7605 2.4954 0.5179
H -1.0887 2.5853 -0.0591
H -1.0004 -1.1085 -0.5015
H 0.5728 1.1128 0.9245
H 3.0595 0.4729 1.3251
H 4.7303 -1.5430 1.0306
H 3.5343 -3.6179 -0.0482
H -3.8392 0.9299 -0.7687
H -3.0081 -0.5679 -1.2450
H -1.7008 0.7999 -2.5722

Rotational constants (GHz): 2.454, 0.423, 0.384